A distorted molecule: calculated positions (Å) and forces (eV/Å, ±0.009); atoms in the order of the SMILES, hydrogens last

# FC(F)(F)/C=C/c1cccs1

Energy above the relaxed shape: 0.863 eV

atom	x (Å)	y (Å)	z (Å)	Fx (eV/Å)	Fy (eV/Å)	Fz (eV/Å)
F1	-1.207	3.101	2.159	-0.748	0.074	0.403
C2	-1.683	1.854	1.973	2.117	-0.355	-1.596
F3	-2.068	1.339	3.113	-0.340	0.056	0.975
F4	-2.768	1.922	1.178	0.608	0.058	0.259
C5	-0.509	1.052	1.369	-2.313	-1.235	-1.927
C6	-0.739	0.368	0.183	7.485	0.322	4.885
C7	0.369	-0.377	-0.469	-2.174	-0.158	-1.448
C8	0.213	-0.994	-1.719	0.382	-0.193	1.185
C9	1.344	-1.808	-2.056	-2.185	0.174	-1.709
C10	2.270	-1.788	-1.124	2.771	0.560	2.125
S11	1.876	-0.736	0.185	0.574	-0.283	0.503
H12	0.429	0.960	1.912	-0.407	0.181	0.102
H13	-1.500	0.556	-0.370	-5.224	0.855	-3.254
H14	-0.717	-0.980	-2.264	-0.002	0.155	-0.124
H15	1.419	-2.382	-2.963	-0.002	-0.033	-0.127
H16	3.293	-2.164	-1.098	-0.541	-0.180	-0.253